Proton affinities of C=CC=CC=CC(N)=O, computed (isolated molecules, 298.15 K, from a machine-learned potential, ±0.02 eV)

ion formed	atom	proton affinity (eV)
C=CC=CC=CC(N)=[OH+]	O	9.395